Computed reaction enthalpies from bond strengths (gas phase, 298.15 K, bond dissociation enthalpies in kcal/mol, machine-learned potential, ±0.6 kcal/mol):

CON1CCC(C(C)C)CC1 + ClCl -> CON1CCC(Cl)CC1 + CC(C)Cl
Broken: C-C in CON1CCC(C(C)C)CC1 82.7, Cl-Cl in ClCl 57.8
Formed: C-Cl in CON1CCC(Cl)CC1 85.8, C-Cl in CC(C)Cl 85.3
ΔH = 140.5 - 171.1 = -30.6 kcal/mol